Bond strengths of CC(C)(C)CNC(=O)C(N)Cc1ccccc1, computed (isolated molecules, 298.15 K, from a machine-learned potential, ±3 kJ/mol)

bond,radicals formed,bond dissociation enthalpy (kJ/mol)
C-H,CC(C)(C)CNC(=O)C(N)Cc1[c]cccc1 + [H],476.2
C-H,CC(C)(C)CNC(=O)C(N)Cc1cc[c]cc1 + [H],471.9
C-H,CC(C)(C)CNC(=O)C(N)Cc1c[c]ccc1 + [H],470.4
N-H,CC(C)(C)C[N]C(=O)C(N)Cc1ccccc1 + [H],454.1
C-C,[CH2]C(N)C(=O)NCC(C)(C)C + [c]1ccccc1,441.8
C-H,[CH2]C(C)(C)CNC(=O)C(N)Cc1ccccc1 + [H],428.7
C-N,[CH2]C(C)(C)C + [NH]C(=O)C(N)Cc1ccccc1,425.6
N-H,CC(C)(C)CNC(=O)C([NH])Cc1ccccc1 + [H],424.3
C-N,CC(C)(C)C[NH] + NC([C]=O)Cc1ccccc1,418.2
C-H,CC(C)(C)[CH]NC(=O)C(N)Cc1ccccc1 + [H],409.4
C-H,CC(C)(C)CNC(=O)C(N)[CH]c1ccccc1 + [H],384.6
C-C,[CH3] + C[C](C)CNC(=O)C(N)Cc1ccccc1,370.2
C-H,CC(C)(C)CNC(=O)[C](N)Cc1ccccc1 + [H],364.5
C-C,CC(C)(C)CN[C]=O + N[CH]Cc1ccccc1,354.3
C-N,CC(C)(C)CNC(=O)[CH]Cc1ccccc1 + [NH2],353.8
C-C,C[C](C)C + [CH2]NC(=O)C(N)Cc1ccccc1,342.0
C-C,CC(C)(C)CNC(=O)[CH]N + [CH2]c1ccccc1,282.4